Bond strengths of CC(=O)NC1CC(C2CC2)OC1=O, computed (gas phase, 298.15 K, from a machine-learned potential, ±0.02 eV)

bond,radicals formed,bond dissociation enthalpy (eV)
C-H,CC(=O)N[C]1CC(C2CC2)OC1=O + [H],3.681
C-C,[CH3] + O=[C]NC1CC(C2CC2)OC1=O,3.889
C-N,CC([NH])=O + O=C1[CH]CC(C2CC2)O1,3.988
C-H,CC(=O)NC1C[C](C2CC2)OC1=O + [H],4.146
C-N,C[C]=O + [NH]C1CC(C2CC2)OC1=O,4.218
C-H,[CH2]C(=O)NC1CC(C2CC2)OC1=O + [H],4.267
C-C,CC(=O)NC1C[CH]OC1=O + [CH]1CC1,4.331
C-H,CC(=O)NC1[CH]C(C2CC2)OC1=O + [H],4.414
C-H,CC(=O)NC1CC([C]2CC2)OC1=O + [H],4.683
N-H,CC(=O)[N]C1CC(C2CC2)OC1=O + [H],4.690
C-H,CC(=O)NC1CC(C2[CH]C2)OC1=O + [H],4.734